Calculated positions (Å) and forces (eV/Å, ±0.009), one bond to hydrogen stretched or pressed. Atoms in the order of the SMILES, hydrogens last

| molecule | bond | relaxed length (Å) | length (Å) | force on H, away from its neighbour (eV/Å) | energy above the relaxed shape (eV) |
| --- | --- | --- | --- | --- | --- |
| CP(C)[C@H]1CCC=C1c1ccncc1 | C6–H24 | 1.08 | 1.20 | -2.60 | 0.16 |

CP(C)[C@H]1CCC=C1c1ccncc1:

atom x y z Fx Fy Fz
C1 0.26 -3.41 0.00 0.00 0.01 0.00
P2 -0.37 -1.88 0.79 0.00 0.00 0.00
C3 1.21 -1.29 1.52 -0.01 -0.02 0.02
C4 -0.49 -0.81 -0.74 -0.01 0.01 0.01
C5 -1.78 -1.17 -1.51 -0.05 0.00 -0.04
C6 -2.85 -0.22 -0.94 -1.55 0.62 -1.58
C7 -2.03 0.94 -0.47 -0.08 0.02 -0.06
C8 -0.72 0.64 -0.37 -0.02 -0.02 -0.01
C9 0.34 1.56 0.05 -0.02 0.02 0.01
C10 0.10 2.57 0.98 0.03 0.02 0.01
C11 1.13 3.43 1.33 0.02 -0.02 -0.01
N12 2.36 3.37 0.82 -0.04 0.00 0.01
C13 2.59 2.41 -0.07 0.00 0.02 0.01
C14 1.63 1.49 -0.48 0.01 -0.03 -0.03
H15 0.53 -4.13 0.78 0.00 0.00 0.00
H16 -0.51 -3.87 -0.62 -0.01 -0.01 0.00
H17 1.14 -3.22 -0.62 0.01 0.00 0.00
H18 2.01 -1.23 0.79 0.01 0.00 -0.01
H19 1.08 -0.31 1.98 0.00 0.01 0.00
H20 1.50 -2.00 2.30 0.00 0.01 -0.01
H21 0.41 -0.96 -1.35 0.01 0.00 -0.01
H22 -2.06 -2.22 -1.42 0.00 0.01 0.00
H23 -1.63 -0.95 -2.57 0.01 0.00 -0.01
H24 -3.67 0.09 -1.76 1.77 -0.67 1.79
H25 -3.38 -0.68 -0.10 -0.07 0.04 -0.09
H26 -2.44 1.91 -0.23 -0.01 0.00 0.01
H27 -0.87 2.66 1.46 -0.01 0.00 0.00
H28 0.96 4.21 2.06 0.00 0.00 0.00
H29 3.59 2.36 -0.48 0.01 -0.01 0.00
H30 1.88 0.74 -1.22 0.00 0.01 0.01